Computed positions (Å) and forces (kJ/mol/Å, ±0.9), a distorted molecule. Atoms in the order of the SMILES, hydrogens last

OCC/C=C\C=C/Oc1ccccc1

Energy above the relaxed shape: 683.8 kJ/mol

atom x y z Fx Fy Fz
O1 -2.717 -5.023 -0.237 -77.2 1145.8 1592.8
C2 -1.592 -4.272 -0.253 492.1 -530.1 607.3
C3 -1.283 -3.504 1.082 -152.1 -196.2 83.2
C4 0.010 -2.753 1.235 155.4 -222.3 -27.5
C5 0.316 -1.531 0.704 -1085.0 -335.2 -155.9
C6 -0.794 -0.666 -0.029 499.9 -56.1 219.1
C7 -0.434 0.560 -0.448 -270.7 110.0 -120.4
O8 0.863 1.082 -0.420 -281.2 -1404.4 15.7
C9 1.009 2.231 -0.539 212.3 1506.9 208.8
C10 2.236 2.766 -1.062 96.0 -300.3 -174.3
C11 2.542 4.094 -1.058 122.6 130.3 18.6
C12 1.697 5.049 -0.450 134.4 -384.8 -167.2
C13 0.578 4.569 0.072 -477.6 -143.0 311.8
C14 0.204 3.193 0.287 230.1 -97.8 -390.0
H15 -2.763 -5.462 -0.865 -117.3 -1118.7 -1592.4
H16 -1.364 -3.652 -0.949 47.2 364.1 -512.5
H17 -0.685 -5.090 -0.183 -139.5 176.0 -82.4
H18 -2.125 -2.855 1.137 -74.0 81.3 65.9
H19 -1.408 -4.315 1.901 21.1 151.4 -104.7
H20 0.863 -3.518 1.717 -188.1 258.5 -119.6
H21 1.186 -1.310 0.863 898.9 339.8 107.6
H22 -1.744 -1.084 0.106 -128.1 11.6 -56.2
H23 -1.250 1.272 -0.943 206.0 -134.4 105.9
H24 3.013 1.992 -1.587 -200.8 182.1 134.5
H25 3.528 4.435 -1.448 -87.4 -41.1 20.6
H26 1.976 6.002 -0.399 74.1 361.0 3.7
H27 -0.194 5.216 0.509 64.5 32.2 -5.0
H28 -0.679 2.709 0.727 24.1 113.4 12.8